Tautomers (calculated, isolated molecules, 298.15 K, machine-learned potential, ±1.5 kJ/mol)

| tautomer A | tautomer B | ΔH (A to B) (kJ/mol) | ΔG (A to B) (kJ/mol) |
| --- | --- | --- | --- |
| C=C1NC=CC=C1S | Cc1ncccc1S | -89 | -90 |
| CC1=NC=CCC1=S | Cc1ncccc1S | -113 | -112 |
| C=C1NC=CCC1=S | Cc1ncccc1S | -133 | -132 |
| C=C1NC=CC=C1[Si](C)(C)C | Cc1ncccc1[Si](C)(C)C | -88 | -88 |